## Geometry and vibrations, computed (isolated molecules, Å, at the energy minimum)

### CS(=O)(=O)CC(=O)Cc1nnncc1S(C)(=O)=O, C8H11N3O5S2

Frequencies (harmonic, cm-1): 18, 27, 52, 80, 84, 92, 103, 161, 182, 186, 194, 223, 227, 261, 277, 286, 305, 341, 361, 384, 404, 434, 448, 484, 488, 525, 550, 563, 595, 700, 709, 739, 769, 777, 801, 863, 893, 912, 945, 960, 973, 981, 982, 989, 993, 1061, 1081, 1152, 1177, 1188, 1194, 1210, 1256, 1262, 1302, 1356, 1359, 1374, 1380, 1387, 1407, 1446, 1453, 1456, 1459, 1464, 1468, 1562, 1580, 1761, 3057, 3064, 3066, 3085, 3124, 3158, 3163, 3171, 3181, 3181, 3200
Zero-point energy: 129.5 kcal/mol
Entropy at 298.15 K (vibrations below 60 cm^-1 counted as 60): 572.8 J/(mol K)
Rotational constants (GHz): 0.647, 0.214, 0.179

29
CS(=O)(=O)CC(=O)Cc1nnncc1S(C)(=O)=O
C -1.835 -3.492 -0.526
S -0.269 -3.286 -1.309
O 0.420 -4.538 -1.293
O -0.470 -2.582 -2.542
C 0.616 -2.181 -0.215
C 0.001 -0.800 -0.217
O -0.886 -0.521 0.560
C 0.501 0.167 -1.263
C 0.068 1.575 -1.008
N -0.723 2.108 -1.955
N -1.151 3.351 -1.869
N -0.785 4.146 -0.878
C 0.002 3.661 0.082
C 0.438 2.348 0.086
S 1.452 1.807 1.445
C 0.282 1.510 2.727
O 2.062 0.561 1.082
O 2.258 2.927 1.820
H -2.420 -4.100 -1.212
H -1.693 -4.010 0.418
H -2.299 -2.521 -0.382
H 1.634 -2.184 -0.601
H 0.592 -2.604 0.786
H 1.587 0.101 -1.311
H 0.098 -0.157 -2.225
H 0.291 4.356 0.859
H -0.220 2.444 2.964
H 0.869 1.168 3.578
H -0.418 0.746 2.398

### CS(=O)(=O)CC(=O)N(CCO)c1cnon1, C7H11N3O5S

Frequencies (harmonic, cm-1): 30, 52, 61, 87, 116, 135, 146, 161, 189, 196, 236, 247, 277, 336, 355, 413, 418, 441, 450, 473, 500, 539, 553, 628, 648, 706, 723, 748, 818, 870, 884, 903, 914, 930, 944, 954, 986, 994, 1012, 1050, 1083, 1099, 1128, 1161, 1187, 1215, 1245, 1264, 1309, 1358, 1363, 1379, 1399, 1411, 1437, 1452, 1454, 1461, 1468, 1488, 1507, 1517, 1618, 1724, 3056, 3063, 3079, 3108, 3109, 3139, 3171, 3180, 3183, 3280, 3751
Zero-point energy: 127.2 kcal/mol
Entropy at 298.15 K (vibrations below 60 cm^-1 counted as 60): 522.6 J/(mol K)
Rotational constants (GHz): 0.655, 0.422, 0.342

27
CS(=O)(=O)CC(=O)N(CCO)c1cnon1
C -2.502 -2.032 -0.768
S -1.608 -0.716 -1.523
O -1.725 0.445 -0.676
O -1.984 -0.628 -2.898
C 0.104 -1.235 -1.460
C 0.570 -1.146 -0.025
O 0.294 -2.036 0.759
N 1.173 0.009 0.401
C 1.234 0.235 1.851
C -0.141 0.564 2.413
O -0.707 1.691 1.775
C 1.631 1.020 -0.439
C 1.456 2.427 -0.298
N 2.058 3.016 -1.286
O 2.600 2.015 -2.048
N 2.350 0.788 -1.503
H -2.417 -2.914 -1.395
H -2.102 -2.212 0.225
H -3.535 -1.691 -0.725
H 0.616 -0.582 -2.159
H 0.158 -2.265 -1.801
H 1.635 -0.659 2.324
H 1.919 1.062 2.019
H -0.792 -0.306 2.326
H -0.035 0.803 3.471
H -1.163 1.382 0.982
H 0.913 2.966 0.458

### CS(=O)(=O)CC(=O)Nc1ccc(S(N)(=O)=O)c(S)c1, C9H12N2O5S3

Frequencies (harmonic, cm-1): 21, 26, 54, 64, 76, 90, 118, 134, 174, 186, 197, 202, 235, 245, 273, 305, 316, 347, 359, 363, 378, 388, 426, 445, 456, 480, 497, 518, 529, 542, 589, 603, 630, 679, 702, 716, 728, 751, 778, 800, 839, 878, 902, 915, 936, 965, 969, 981, 985, 990, 1065, 1104, 1141, 1143, 1175, 1177, 1205, 1252, 1265, 1287, 1290, 1338, 1358, 1374, 1409, 1426, 1438, 1461, 1462, 1510, 1576, 1598, 1633, 1653, 1767, 2676, 3062, 3074, 3157, 3167, 3179, 3185, 3219, 3246, 3499, 3513, 3624
Zero-point energy: 139.4 kcal/mol
Entropy at 298.15 K (vibrations below 60 cm^-1 counted as 60): 595.9 J/(mol K)
Rotational constants (GHz): 0.758, 0.115, 0.105

31
CS(=O)(=O)CC(=O)Nc1ccc(S(N)(=O)=O)c(S)c1
C 4.499 -1.077 3.346
S 3.020 -0.465 2.610
O 3.395 0.407 1.524
O 2.157 0.020 3.641
C 2.288 -1.921 1.889
C 0.970 -1.658 1.157
O 0.040 -2.420 1.306
N 0.989 -0.575 0.333
C -0.060 -0.073 -0.449
C 0.165 1.148 -1.087
C -0.824 1.705 -1.876
C -2.047 1.057 -2.041
S -3.275 1.878 -3.012
N -4.508 2.226 -2.000
O -3.788 0.945 -3.964
O -2.726 3.126 -3.421
C -2.267 -0.181 -1.423
S -3.780 -1.093 -1.505
C -1.269 -0.742 -0.626
H 4.241 -1.806 4.109
H 5.136 -1.503 2.577
H 4.976 -0.211 3.798
H 2.078 -2.626 2.689
H 3.017 -2.340 1.196
H 1.823 -0.002 0.375
H 1.108 1.660 -0.957
H -0.668 2.653 -2.370
H -4.254 2.929 -1.320
H -4.914 1.398 -1.581
H -4.090 -0.759 -2.765
H -1.433 -1.696 -0.153

### CS(=O)(=O)CC(=O)O[C@@H]1SCC[C@@H]1C(=O)O, C8H12O6S2

Frequencies (harmonic, cm-1): 27, 50, 66, 76, 96, 112, 130, 145, 174, 181, 193, 242, 256, 273, 319, 357, 380, 417, 449, 475, 502, 509, 530, 588, 593, 650, 698, 702, 727, 760, 810, 815, 850, 900, 907, 935, 971, 984, 990, 993, 1017, 1039, 1095, 1148, 1149, 1182, 1197, 1215, 1246, 1272, 1287, 1295, 1310, 1318, 1360, 1365, 1375, 1384, 1425, 1436, 1455, 1461, 1491, 1506, 1810, 1812, 3065, 3068, 3072, 3074, 3085, 3123, 3137, 3158, 3162, 3169, 3199, 3726
Zero-point energy: 132.3 kcal/mol
Entropy at 298.15 K (vibrations below 60 cm^-1 counted as 60): 541.9 J/(mol K)
Rotational constants (GHz): 0.742, 0.322, 0.276

28
CS(=O)(=O)CC(=O)O[C@@H]1SCC[C@@H]1C(=O)O
C 2.543 -0.932 -0.679
S 1.759 -0.803 -2.249
O 0.622 -1.679 -2.278
O 2.767 -0.911 -3.260
C 1.163 0.886 -2.334
C -0.186 1.121 -1.704
O -1.123 1.585 -2.290
O -0.190 0.764 -0.406
C -1.471 0.847 0.264
S -1.632 2.366 1.216
C -1.326 1.551 2.823
C -0.769 0.171 2.504
C -1.512 -0.306 1.267
C -0.910 -1.533 0.626
O 0.087 -2.088 1.009
O -1.599 -1.891 -0.462
H 2.892 -1.960 -0.617
H 1.825 -0.736 0.109
H 3.384 -0.243 -0.659
H 1.920 1.525 -1.881
H 1.097 1.101 -3.397
H -2.245 0.794 -0.492
H -0.633 2.156 3.401
H -2.270 1.485 3.360
H -0.891 -0.515 3.340
H 0.294 0.233 2.274
H -2.562 -0.502 1.494
H -1.035 -2.485 -0.980

### CS(=O)(=O)CC(=O)O[C@@H]1SCC[C@H]1C(=O)O, C8H12O6S2

Frequencies (harmonic, cm-1): 20, 25, 33, 48, 69, 104, 112, 131, 159, 188, 210, 246, 270, 286, 331, 340, 375, 420, 452, 488, 511, 520, 568, 613, 620, 654, 701, 712, 738, 754, 787, 831, 865, 898, 904, 942, 956, 983, 993, 1003, 1018, 1041, 1099, 1120, 1146, 1179, 1193, 1193, 1242, 1247, 1290, 1302, 1314, 1327, 1348, 1359, 1369, 1387, 1418, 1447, 1459, 1466, 1491, 1506, 1788, 1819, 3064, 3065, 3070, 3078, 3095, 3129, 3139, 3154, 3168, 3171, 3184, 3768
Zero-point energy: 132.3 kcal/mol
Entropy at 298.15 K (vibrations below 60 cm^-1 counted as 60): 550.3 J/(mol K)
Rotational constants (GHz): 0.882, 0.214, 0.199

28
CS(=O)(=O)CC(=O)O[C@@H]1SCC[C@H]1C(=O)O
C -2.269 -3.540 1.410
S -0.571 -3.467 0.949
O 0.126 -2.653 1.900
O -0.116 -4.792 0.655
C -0.587 -2.575 -0.604
C -0.961 -1.135 -0.381
O -2.087 -0.756 -0.186
O 0.115 -0.344 -0.398
C -0.151 1.044 -0.105
S -0.904 1.898 -1.509
C 0.643 2.737 -1.992
C 1.763 2.020 -1.252
C 1.206 1.683 0.131
C 1.064 2.895 1.026
O 0.098 3.173 1.683
O 2.191 3.634 1.037
H -2.283 -4.021 2.386
H -2.808 -4.139 0.682
H -2.667 -2.531 1.466
H -1.304 -3.059 -1.262
H 0.424 -2.683 -0.989
H -0.813 1.102 0.752
H 0.756 2.680 -3.071
H 0.582 3.785 -1.699
H 2.663 2.626 -1.191
H 2.002 1.085 -1.758
H 1.852 0.978 0.658
H 2.035 4.355 1.660

### CS(=O)(=O)CC(=O)c1cccnc1N[C@@H](O)/C=N\[C@H]1CCCSC1, C15H21N3O4S2

Frequencies (harmonic, cm-1): 12, 24, 30, 34, 40, 58, 70, 81, 102, 133, 135, 158, 180, 182, 196, 219, 229, 253, 254, 290, 309, 340, 350, 373, 389, 404, 417, 429, 438, 455, 497, 502, 508, 526, 540, 568, 578, 600, 626, 653, 675, 690, 713, 735, 778, 787, 792, 794, 811, 842, 846, 868, 897, 905, 921, 940, 966, 975, 978, 987, 998, 1014, 1022, 1049, 1068, 1086, 1090, 1095, 1100, 1124, 1131, 1151, 1167, 1190, 1217, 1233, 1241, 1248, 1255, 1267, 1279, 1292, 1323, 1337, 1342, 1360, 1366, 1374, 1380, 1383, 1384, 1397, 1416, 1427, 1450, 1457, 1460, 1466, 1468, 1471, 1485, 1498, 1503, 1556, 1624, 1643, 1686, 1718, 3024, 3031, 3032, 3036, 3037, 3049, 3066, 3078, 3088, 3092, 3102, 3108, 3110, 3158, 3172, 3176, 3185, 3218, 3232, 3551, 3738
Zero-point energy: 226.8 kcal/mol
Entropy at 298.15 K (vibrations below 60 cm^-1 counted as 60): 680.4 J/(mol K)
Rotational constants (GHz): 0.546, 0.069, 0.065

45
CS(=O)(=O)CC(=O)c1cccnc1N[C@@H](O)/C=N\[C@H]1CCCSC1
C -2.108 5.370 1.746
S -1.053 5.061 3.122
O -1.624 4.006 3.908
O -0.718 6.312 3.732
C 0.451 4.433 2.385
C 0.241 3.144 1.612
O -0.071 3.250 0.429
C 0.417 1.853 2.277
C 0.595 1.757 3.657
C 0.755 0.522 4.259
C 0.722 -0.602 3.444
N 0.536 -0.566 2.127
C 0.388 0.633 1.536
N 0.216 0.614 0.197
C 0.225 -0.625 -0.541
O -0.852 -1.469 -0.205
C 0.132 -0.290 -2.016
N 0.255 -1.090 -2.990
C 0.508 -2.504 -2.751
C -0.789 -3.264 -3.024
C -0.633 -4.772 -2.866
C 0.407 -5.352 -3.812
S 2.053 -4.667 -3.517
C 1.617 -2.927 -3.706
H -3.035 5.743 2.176
H -1.651 6.123 1.111
H -2.279 4.446 1.203
H 1.141 4.350 3.222
H 0.808 5.194 1.695
H 0.577 2.647 4.268
H 0.884 0.426 5.326
H 0.837 -1.590 3.871
H -0.039 1.488 -0.238
H 1.167 -1.136 -0.323
H -0.699 -1.706 0.719
H -0.066 0.755 -2.255
H 0.826 -2.715 -1.725
H -1.113 -3.025 -4.040
H -1.550 -2.893 -2.339
H -1.596 -5.251 -3.059
H -0.352 -5.010 -1.838
H 0.130 -5.163 -4.851
H 0.506 -6.428 -3.681
H 2.527 -2.360 -3.510
H 1.309 -2.726 -4.734